Calculated proton affinities (isolated molecules, 298.15 K, ±2 kJ/mol):

C=Cc1cc2cccc(S)c2[nH]1

ion formed: atom | proton affinity (kJ/mol)
- C=Cc1cc2cccc([SH2+])c2[nH]1: S | 796

C=Cc1cccc2cc(C(=O)O)[nH]c12

- C=Cc1cccc2cc(C(O)=[OH+])[nH]c12: O | 845

C=Cc1cccc2cc(C(C)=O)[nH]c12

- C=Cc1cccc2cc(C(C)=[OH+])[nH]c12: O | 890